Calculated geometry (gas phase, Å, at the energy minimum):

40
C14H18BrF3N2O2
C -1.8759 -0.6556 2.6305
C 1.9508 0.9675 -0.1913
F 0.5510 -2.2913 -2.6206
H -0.6079 -3.6931 2.2370
H 4.1114 3.9705 -1.8281
C 2.2908 2.8351 -1.6985
H -1.3017 -1.9939 4.2597
H -0.8243 -0.7554 -1.1546
F 2.4644 -1.6249 -1.9261
C 0.0194 -0.6119 -0.4751
Br -3.7395 -0.7969 3.1721
O -2.7312 -0.4746 0.2784
C -1.7352 -0.9303 1.1215
H 0.2042 -2.5496 0.0055
C 1.1697 2.4294 -2.4170
H -3.6862 1.1361 -0.4546
C 3.0608 4.0620 -2.0976
H -2.5801 -2.6752 0.5953
H 2.2612 0.3846 0.6648
N -1.6973 -2.3710 0.9800
H -0.0163 -1.5515 3.1219
C 0.4406 1.3098 -2.0265
C -2.8807 0.9406 0.2453
O -0.4837 -0.3384 0.8253
H 3.5482 2.3809 -0.0203
H -1.5419 0.3344 2.9169
H 0.8655 2.9886 -3.2924
H 2.6659 4.9454 -1.5943
H -0.4236 0.9996 -2.6004
H -2.3100 -3.4983 2.6672
C 2.6714 2.0856 -0.5820
H 2.9958 4.2350 -3.1700
F 1.7509 -3.5888 -1.3842
N 0.8236 -1.8352 -0.3677
H -1.9662 1.4250 -0.0945
H -3.1584 1.3253 1.2273
C 0.8253 0.5754 -0.9128
C 1.3881 -2.3154 -1.5554
C -1.0732 -1.8016 3.2155
C -1.4260 -2.9780 2.2999

Structure: CO[C@]1(O[C@H](NC(F)(F)F)c2ccc(C)cc2)NCC[C@@H]1Br